**Geometry, calculated (gas phase, Å, at the energy minimum)**

C[C@@H]1[C@@H]2[C@H](SC(F)F)[C@H](C(F)(F)F)C[C@@]21C, C10H13F5S

Rotational constants (GHz): 0.563, 0.432, 0.312

29
C10H13F5S
C -1.69 0.57 2.56
H -2.78 1.05 -1.32
H 0.60 1.81 1.31
C 0.44 -2.30 -0.97
F -0.27 -1.93 -2.04
C -1.07 -1.09 0.67
H 3.63 1.05 -2.51
F 3.77 -0.44 -1.20
S 1.43 0.63 -1.73
C 3.21 0.73 -1.56
F 1.69 -2.53 -1.37
H -1.79 -1.27 -0.12
H -1.15 -0.02 3.31
C -1.12 0.34 1.19
C -1.25 1.40 0.14
H -1.61 1.62 2.84
H 0.94 -1.79 0.97
H 1.99 0.08 0.47
H -1.62 2.34 0.53
H -1.28 0.21 -1.69
F 3.58 1.62 -0.60
H -2.74 0.29 2.60
C 0.11 1.06 0.70
H -1.29 -1.80 1.47
H -1.39 1.95 -1.94
F -0.07 -3.48 -0.57
C 0.37 -1.31 0.17
C 1.03 0.09 -0.03
C -1.69 1.13 -1.28

C[C@@H]1[C@@H]2C[C@@H](OCc3oncc3SCc3cnsn3)O[C@H]12, C13H15N3O3S2

Rotational constants (GHz): 0.440, 0.197, 0.166

36
C13H15N3O3S2
N 0.54 1.97 2.43
H -1.95 -0.21 2.67
O -0.98 -1.14 -1.51
C -1.65 1.06 -2.05
H 0.42 1.71 -2.04
C -2.67 0.17 -2.74
H 0.84 -1.06 -2.38
C -2.37 -0.56 -4.02
C 1.33 -1.26 0.11
O 3.54 -0.39 0.54
H -0.04 0.85 -3.51
H -0.12 -0.08 4.87
N 4.43 -0.08 1.58
C 0.60 0.17 4.09
H -2.63 -0.30 -0.52
C 0.21 -0.41 -1.76
H 4.28 -0.23 3.62
C -1.30 0.61 2.39
C -2.06 -0.24 -1.43
O 0.89 -0.10 -0.57
H 0.52 -1.73 0.66
C -0.05 0.92 2.98
C 3.79 -0.38 2.68
H -2.37 0.12 -4.87
H -3.69 0.54 -2.65
N -1.66 1.43 1.42
C 2.48 -0.88 2.42
H 1.74 -1.98 -0.60
C 2.40 -0.86 1.06
H -1.40 -1.06 -3.97
S 1.29 -1.43 3.56
H 1.39 0.78 4.54
C -0.19 0.90 -2.43
H -1.99 2.00 -1.63
S -0.45 2.51 1.26
H -3.12 -1.33 -4.20

C[C@@H]1[C@@H]2C[C@H](OCc3oncc3SCc3cnsn3)O[C@H]12, C13H15N3O3S2

Rotational constants (GHz): 0.414, 0.206, 0.171

36
C13H15N3O3S2
C -0.06 -0.55 -1.54
C 0.01 0.78 -2.20
S -0.86 2.41 1.71
H 0.40 -4.25 1.06
H -4.25 2.28 -1.21
N -1.42 2.96 0.29
C 0.45 -3.29 1.58
C -0.96 1.61 -2.68
H 0.39 -0.49 2.20
H 3.01 -1.39 3.05
H -1.05 -0.97 -1.73
H -3.51 0.45 0.83
C 2.75 -2.17 0.96
H -0.02 -2.55 0.94
S -2.68 1.33 -2.67
H 1.81 0.56 2.23
O 1.22 1.32 -2.41
C 2.32 -1.53 2.24
O 0.07 -0.47 -0.13
C -0.22 2.72 -3.19
N 1.06 2.57 -3.03
H -3.03 3.48 -1.64
H -0.60 3.61 -3.66
O 2.15 -1.50 -0.13
C 1.41 -0.38 0.31
C -2.45 2.21 -0.05
C -2.72 1.19 0.90
H 3.76 -2.48 0.75
C -3.18 2.46 -1.32
C 1.87 -2.94 1.89
H 0.70 -1.22 -1.95
H -0.14 -3.37 2.49
H 2.41 -3.70 2.44
N -1.91 1.19 1.94
H 1.87 0.51 -0.12
C 1.41 -0.38 1.85